Computed proton affinities of OCCc1ncncn1 (gas phase, 298.15 K, ±0.02 eV)

| ion formed | atom | proton affinity (eV) |
| --- | --- | --- |
| OCCc1ncnc[nH+]1 | N | 9.335 |
| OCCc1nc[nH+]cn1 | N | 9.023 |